# Reaction energies (computed, gas phase, 298.15 K, ±0.6 kcal/mol)

reaction: type, ΔH (kcal/mol)
C[N+]([O-])=CC(=O)O + ClCl -> O=C(O)C=[N+]([O-])CCl + Cl: chlorination of a saturated carbon, -22.2
C[N+]([O-])=CC(=O)O + CO -> COC(=O)C=[N+](C)[O-] + O: esterification with methanol, -1.1